# Computed isomers of C5H6N2O2 (isolated molecules, 298.15 K, from a machine-learned potential, ±0.8 kJ/mol)

| isomer | relative enthalpy (kJ/mol) |
| --- | --- |
| N#CCOC(=O)/C=C\N | 0 |
| N#CCOC(=O)/C=C/N | 16 |